Conformers (calculated, gas phase, atoms numbered as in the SMILES, hydrogens last, ±0.4 kJ/mol)

N#CCCC#CCN

conformer: shape | relative energy (kJ/mol)
- 1: C2-C3-C4-C5 180°; C6-C7-N8-H15 -58° | 0.00
- 2: C2-C3-C4-C5 60°; C6-C7-N8-H15 -59° | 0.27
- 3: C2-C3-C4-C5 -63°; C6-C7-N8-H15 -60° | 2.10
- 4: C2-C3-C4-C5 179°; C6-C7-N8-H15 58° | 4.83
- 5: C2-C3-C4-C5 62°; C6-C7-N8-H15 -176° | 5.75

COC/C=C/C=C\C=C\C(N)=O

- 1: C1-O2-C3-C4 177°; O2-C3-C4-C5 128°; C4-C5-C6-C7 -180°; C6-C7-C8-C9 -179°; C8-C9-C10-N11 -179° | 0.00
- 2: C1-O2-C3-C4 76°; O2-C3-C4-C5 122°; C4-C5-C6-C7 -178°; C6-C7-C8-C9 -180°; C8-C9-C10-N11 -180° | 5.57
- 3: C1-O2-C3-C4 -70°; O2-C3-C4-C5 124°; C4-C5-C6-C7 -179°; C6-C7-C8-C9 -178°; C8-C9-C10-N11 20° | 6.30
- 4: C1-O2-C3-C4 -82°; O2-C3-C4-C5 -10°; C4-C5-C6-C7 179°; C6-C7-C8-C9 180°; C8-C9-C10-N11 -19° | 6.71

CS[C@@H](C#N)CCl

- 1: C1-S2-C3-C4 -51°; S2-C3-C6-Cl7 173° | 0.00
- 2: C1-S2-C3-C4 57°; S2-C3-C6-Cl7 174° | 2.36
- 3: C1-S2-C3-C4 -57°; S2-C3-C6-Cl7 63° | 3.49
- 4: C1-S2-C3-C4 56°; S2-C3-C6-Cl7 66° | 4.59
- 5: C1-S2-C3-C4 -41°; S2-C3-C6-Cl7 -68° | 5.68

COc1ccc(CC[C@@H](Cl)C(C)(C)C)cc1

- 1: C1-O2-C3-C4 179°; C5-C6-C7-C8 73°; C6-C7-C8-C9 58°; C7-C8-C9-Cl10 64°; C8-C9-C11-C12 63° | 0.00
- 2: C1-O2-C3-C4 0°; C5-C6-C7-C8 77°; C6-C7-C8-C9 59°; C7-C8-C9-Cl10 65°; C8-C9-C11-C12 62° | 0.74
- 3: C1-O2-C3-C4 -180°; C5-C6-C7-C8 -88°; C6-C7-C8-C9 179°; C7-C8-C9-Cl10 66°; C8-C9-C11-C12 -179° | 5.03
- 4: C1-O2-C3-C4 179°; C5-C6-C7-C8 -85°; C6-C7-C8-C9 -178°; C7-C8-C9-Cl10 69°; C8-C9-C11-C12 -176° | 5.35

N#C[C@@]12CCCC[C@@H]1[C@@H](CSc1ccncn1)CC2

- 1: C8-C9-C10-S11 64°; C9-C10-S11-C12 -99°; C10-S11-C12-C13 179°; C2 on C3 axial; C19 on C3 equatorial; C9 on C8 axial | 0.00
- 2: C8-C9-C10-S11 -180°; C9-C10-S11-C12 76°; C10-S11-C12-C13 -177°; C2 on C3 equatorial; C19 on C3 axial; C9 on C8 equatorial | 4.93
- 3: C8-C9-C10-S11 -173°; C9-C10-S11-C12 -180°; C10-S11-C12-C13 180°; C2 on C3 axial; C19 on C3 equatorial; C9 on C8 axial | 5.33
- 4: C8-C9-C10-S11 -176°; C9-C10-S11-C12 178°; C10-S11-C12-C13 180°; C2 on C3 equatorial; C19 on C3 axial; C9 on C8 equatorial | 12.37
- 5: C8-C9-C10-S11 -175°; C9-C10-S11-C12 80°; C10-S11-C12-C13 -178° | 12.96

N#C[C@@]12CCCC[C@@H]1[C@H](CSc1ccncn1)CC2

- 1: C8-C9-C10-S11 175°; C9-C10-S11-C12 -77°; C10-S11-C12-C13 175°; C2 on C3 equatorial; C19 on C3 axial; C9 on C8 equatorial | 0.00
- 2: C8-C9-C10-S11 62°; C9-C10-S11-C12 -179°; C10-S11-C12-C13 -179°; C2 on C3 equatorial; C19 on C3 axial; C9 on C8 equatorial | 0.58
- 3: C8-C9-C10-S11 175°; C9-C10-S11-C12 101°; C10-S11-C12-C13 -178°; C2 on C3 equatorial; C19 on C3 axial; C9 on C8 equatorial | 1.64
- 4: C8-C9-C10-S11 174°; C9-C10-S11-C12 179°; C10-S11-C12-C13 179°; C2 on C3 equatorial; C19 on C3 axial; C9 on C8 equatorial | 2.97